**Calculated effects of one substituent (isolated molecules, 298.15 K, ±0.5 kcal/mol)**

Bond dissociation enthalpy

substituent,molecule,product,bond dissociation enthalpy (kcal/mol)
vinyl,C=CCNC(=O)OCO,[CH2]C=C + [NH]C(=O)OCO,82.7
formyl,O=CCNC(=O)OCO,[CH2]C=O + [NH]C(=O)OCO,90.6
mercapto,O=C(NCS)OCO,[NH]C(=O)OCO + [CH2]S,91.8
methoxycarbonyl,COC(=O)CNC(=O)OCO,[CH2]C(=O)OC + [NH]C(=O)OCO,93.4
cyclopropyl,O=C(NCC1CC1)OCO,[NH]C(=O)OCO + [CH2]C1CC1,95.1
H,CNC(=O)OCO,[CH3] + [NH]C(=O)OCO,96.3
chloro,O=C(NCCl)OCO,[NH]C(=O)OCO + [CH2]Cl,96.4
bromo,O=C(NCBr)OCO,[NH]C(=O)OCO + [CH2]Br,97.4
methyl,CCNC(=O)OCO,[CH2]C + [NH]C(=O)OCO,97.5
hydroxy,O=C(NCO)OCO,[NH]C(=O)OCO + [CH2]O,99.5
aminomethyl,NCCNC(=O)OCO,[CH2]CN + [NH]C(=O)OCO,99.6
acetoxy,CC(=O)OCNC(=O)OCO,[CH2]OC(C)=O + [NH]C(=O)OCO,101.0

Deprotonation enthalpy

substituent,molecule,product,deprotonation enthalpy (kcal/mol)
methylsulfonyl,CC(N)C(=O)OCS(C)(=O)=O,C[C-](N)C(=O)OCS(C)(=O)=O,353.0
carbamoyl,CC(N)C(=O)OCC(N)=O,C[C-](N)C(=O)OCC(N)=O,357.1
bromo,CC(N)C(=O)OCBr,C[C-](N)C(=O)OCBr,358.2
acetoxy,CC(=O)OCOC(=O)C(C)N,CC(=O)OCOC(=O)[C-](C)N,362.8
trifluoromethyl,CC(N)C(=O)OCC(F)(F)F,C[C-](N)C(=O)OCC(F)(F)F,363.1
ethynyl,C#CCOC(=O)C(C)N,C#CCOC(=O)[C-](C)N,368.4
aminomethyl,CC(N)C(=O)OCCN,C[C-](N)C(=O)OCCN,368.8
amino,CC(N)C(=O)OCN,C[C-](N)C(=O)OCN,369.1
vinyl,C=CCOC(=O)C(C)N,C=CCOC(=O)[C-](C)N,370.8
cyclopropyl,CC(N)C(=O)OCC1CC1,C[C-](N)C(=O)OCC1CC1,371.4
methyl,CCOC(=O)C(C)N,CCOC(=O)[C-](C)N,372.8
H,COC(=O)C(C)N,COC(=O)[C-](C)N,373.6